## Calculated geometry (isolated molecules, Å, at the energy minimum)

22
C10H9N3
H -1.4240 -2.9457 -0.7160
C 0.2453 2.4691 -0.2391
N -0.7877 -2.1733 -0.8730
H -1.1341 -0.7532 2.1708
N 3.2037 4.2321 -0.8784
C -0.1573 0.0856 -0.2062
N -2.6228 -3.5277 1.9016
C 1.1840 -0.1403 -0.5163
C 2.0542 0.9261 -0.6876
H -0.1115 3.4837 -0.1405
C 1.5852 2.2337 -0.5481
C -1.8725 -2.6614 1.7481
H -0.9020 -1.8831 -1.8354
C -0.6163 1.3944 -0.0717
H 0.0758 -1.9200 1.6211
C -0.9439 -1.5661 1.4715
C -1.1001 -1.0709 0.0251
C 2.4810 3.3392 -0.7309
H 3.0924 0.7551 -0.9318
H -1.6581 1.5762 0.1582
H 1.5336 -1.1556 -0.6347
H -2.1248 -0.6980 -0.0868
SMILES: N#CC[C@H](N)c1ccc(C#N)cc1

18
C3H7NO6S
H 0.8267 -1.2190 0.9870
H 1.8531 0.8751 1.8234
O 1.0241 1.2526 -2.2814
O -1.5687 -1.8254 0.7525
H -2.3262 0.3268 -0.6811
O -2.7836 0.2218 0.1774
O -1.0631 0.8143 -1.9184
O -2.3471 -0.2349 2.4685
O -0.5158 0.3553 0.9835
H 1.6446 1.6385 0.2424
H 2.7446 0.2660 0.4194
C 0.6751 -0.2743 0.4665
N 0.1390 0.5716 -1.8053
C 0.5227 -0.6275 -1.0106
S -1.8422 -0.4977 1.1826
H 1.4745 -0.9690 -1.4047
H -0.2579 -1.3654 -1.1555
C 1.8002 0.6911 0.7540
SMILES: C[C@H](C[N+](=O)[O-])OS(=O)(=O)O

16
C6H5NO3S
O -2.8345 1.3709 3.1536
O 0.4003 -0.5522 -1.9212
H 0.2965 -1.0134 -3.8782
C -2.4848 1.0317 2.0467
H 1.8441 -0.2679 -3.3863
C -0.0526 0.6256 2.6068
C 1.0673 -0.9786 -3.1185
H -3.1842 0.9868 1.1982
H -0.0849 0.8781 3.6530
C -1.0992 0.6473 1.7185
C 1.1952 -0.4603 -0.8635
C 0.4726 -0.0167 0.3538
O 2.3776 -0.7027 -0.8530
S 1.3670 0.1307 1.8230
N -0.7918 0.2797 0.4376
H 1.5114 -1.9589 -2.9703
SMILES: COC(=O)c1nc(C=O)cs1

18
C6H9NOS
H -1.5639 2.2705 -0.9022
C 1.3714 0.4105 1.0611
C -1.8386 -0.1412 0.1309
H -2.7126 0.1957 -0.4244
C 0.9976 -1.3582 -0.3898
H 0.2020 2.3434 -0.7884
H -0.7857 2.2602 0.6875
H 2.6843 -2.6965 0.0244
H -1.7747 -1.2251 0.0643
C 2.1321 -1.7952 0.2218
S 2.6767 -0.6512 1.3810
H -0.2619 -1.3620 -1.7667
H 1.2832 1.3400 1.5968
O 0.3424 -2.0112 -1.3830
C 0.5415 -0.0945 0.0993
H -1.9594 0.1354 1.1855
N -0.6385 0.4653 -0.4474
C -0.6958 1.9140 -0.3508
SMILES: CN(C)c1cscc1O

27
C13H10FNO2
C 0.8775 2.1288 -0.3626
H 1.2639 -2.9083 -1.3636
H 1.5650 -3.7089 0.1885
C -0.0923 0.3219 -1.6208
H 0.5022 0.2072 -3.6961
N -1.2398 1.6232 1.5007
C -0.9524 -0.7263 1.1360
H 2.7199 -2.4862 -0.4193
O -0.8872 -2.9017 0.1654
C 0.0431 1.0123 -0.4159
C -1.8191 -1.0064 2.1876
C -0.3028 -1.8918 0.4726
H -0.7687 -0.5203 -1.6904
C 1.6790 -2.7819 -0.3665
C -0.7238 0.6138 0.7854
C 1.4437 1.8180 -2.6552
C -2.3701 0.0406 2.9062
H 2.2515 3.3891 -1.4552
C 0.6073 0.7210 -2.7524
O 1.0115 -1.7105 0.3103
H -2.0301 -2.0372 2.4353
C 1.5927 2.5342 -1.4812
H 0.9595 2.6776 0.5640
C -2.0219 1.3349 2.5394
H -3.0374 -0.1351 3.7363
H -2.3988 2.1840 3.0948
F 2.1276 2.2080 -3.7432
SMILES: COC(=O)c1cccnc1-c1ccc(F)cc1

22
C8H8F2N2O2
C -0.2622 0.4953 1.0482
H 0.5917 3.6320 0.1841
O -1.0030 -0.6304 0.7022
H -2.7641 -0.5165 -0.1977
H -0.8271 1.7564 -0.5892
N -0.1886 -1.7568 -1.4936
C -0.2373 1.6658 0.3082
N -1.7872 -0.4393 -0.4459
F 1.4858 -2.0618 -2.9782
H 1.8679 1.2971 3.5367
F 0.5646 -3.8086 -2.1040
H 1.9422 3.4113 2.2440
C 1.3236 2.5917 1.9098
O -2.2665 -1.4618 -2.4068
C 1.2816 1.4041 2.6355
C 0.4876 0.3494 2.2094
C -1.4661 -1.2760 -1.5194
C 0.3021 -2.5521 -2.5414
H 0.4378 -0.5790 2.7601
C 0.5647 2.7145 0.7543
H 0.3657 -1.6465 -0.6614
H -0.4132 -2.5887 -3.3550
SMILES: O=C(NOc1ccccc1)NC(F)F